Geometry (computed, gas phase, Å, at the energy minimum)

C=C[C@@H](CF)OC/C=C/c1ccc(N)cc1, C13H16FNO

Rotational constants (GHz): 1.253, 0.185, 0.180

32
C=C[C@@H](CF)OC/C=C/c1ccc(N)cc1
H -0.0565 1.5182 1.5036
H -1.9757 0.5331 1.7182
H -4.1198 -0.6364 1.7979
H -5.5582 -2.3961 -0.9895
C 2.9671 -0.7075 -1.5309
C 3.9074 -0.2430 1.8388
H 0.0596 0.9283 -1.4941
C 0.3171 1.5063 0.4854
H 3.5285 0.0279 2.8230
C -0.3757 0.9196 -0.4982
C -3.5906 -0.5507 0.8573
H 2.0411 -0.3647 0.8577
H -5.6383 -2.1134 0.6477
C -2.3781 0.1137 0.8064
H -1.7216 -0.2177 -2.4864
H 2.0545 -1.2536 -1.3265
O 2.6693 1.5975 1.0722
C -2.2430 -0.3097 -1.5419
H -3.8792 -1.3926 -2.4087
H 4.4270 0.6292 -0.8156
N -5.3956 -1.7322 -0.2512
H 1.6126 3.2102 0.5548
C -4.1479 -1.1112 -0.2973
H 4.0364 -1.3224 1.7638
C -1.6723 0.2471 -0.3953
H 1.9118 2.1044 -0.7962
C 3.5212 0.0738 -0.6060
C 2.9532 0.2402 0.7728
C 1.6422 2.1614 0.2624
C -3.4589 -0.9773 -1.5019
F 5.1530 0.3432 1.6876
H 3.4092 -0.8254 -2.5098

C=C[C@@H](CF)OC/C=C\c1ccco1, C11H13FO2

Rotational constants (GHz): 1.387, 0.286, 0.249

27
C=C[C@@H](CF)OC/C=C\c1ccco1
H 1.7907 -0.4117 -3.7165
C -1.1410 2.1441 1.6181
H 0.4704 0.2984 -0.2065
C 1.1938 -0.9934 -3.0294
C 1.6806 -1.4081 -1.8622
C -1.6644 3.3405 2.0133
H -0.9354 -0.7095 0.1236
H -2.7391 4.8880 0.7798
C 0.9013 -2.2327 -0.8788
O -1.3590 1.9669 0.2805
H -1.6372 3.7374 3.0127
C 0.0816 -0.4751 0.4613
C -2.0244 3.0665 -0.1629
H 1.6673 -4.0627 -1.6946
C 1.5361 -3.5941 -0.7201
C 0.0819 -0.0151 1.8838
H 0.1797 -1.2283 -3.3261
H 0.5636 -0.6931 2.5756
O 0.8866 -1.6405 0.4036
C -0.4482 1.1196 2.3607
H -2.2711 3.0752 -1.2080
H -0.3688 1.3216 3.4204
F 0.7276 -4.4129 0.0452
H 2.6931 -1.1537 -1.5668
H 2.4979 -3.5011 -0.2159
C -2.2378 3.9397 0.8514
H -0.1258 -2.3659 -1.2421

C=C[C@@H](CN)OC/C=C\C, C8H15NO

Rotational constants (GHz): 2.016, 0.803, 0.654

25
C=C[C@@H](CN)OC/C=C\C
H 0.7039 -0.3312 -0.8306
H -0.1521 -1.9867 -2.4214
C -0.7109 -1.0640 -2.2633
H -1.4389 2.2741 0.4383
C 1.7506 1.8987 0.9194
C -0.6897 1.4865 0.3669
H 2.6576 2.4157 0.6252
H -0.1568 -2.7946 1.7624
H 0.7523 2.7263 -0.7100
H -2.6544 -0.4899 -2.2910
H 0.9493 0.5152 2.3776
H 1.2065 -1.9091 0.8832
C 0.6665 2.0867 0.1612
H -0.3561 -0.3342 -2.9917
N -2.1197 -1.3169 -2.5240
C -0.3752 -0.5232 -0.8749
O -1.0907 0.7006 -0.7512
C 0.1453 -2.0908 1.0000
H 2.1294 1.6645 3.0113
H -1.8057 -1.6532 0.3659
H -0.7348 0.8927 1.2819
H -2.4613 -2.0639 -1.9343
C 1.8655 1.0519 2.1483
H 2.6645 0.3190 2.0264
C -0.7451 -1.4742 0.2242

C=C[C@@H](CN)OC/C=C/CN, C8H16N2O

Rotational constants (GHz): 1.736, 0.436, 0.363

27
C=C[C@@H](CN)OC/C=C/CN
H 0.7369 1.7302 4.0839
H -0.4297 2.5138 -1.6785
H 0.5752 2.4655 -2.9517
H -1.4079 -1.7249 -2.0533
H 0.4405 1.2855 1.7423
H 1.6820 -0.1471 0.0010
H 0.4897 -1.4272 0.2729
N -0.3820 2.3020 -2.6671
C 0.3523 0.2100 1.6374
H 1.4948 -2.2222 -2.9161
O -0.2170 0.2939 -0.6507
H 0.1076 -3.4429 -2.9134
C 0.0097 -0.5428 2.6810
H 0.4060 -0.5343 4.7674
H -0.5802 0.6415 -3.9108
H -0.0829 -1.6168 2.5431
C 0.6394 -0.3439 0.2841
C 0.0473 -0.0797 -1.9960
C -0.3676 -1.4946 -2.2582
H 1.1233 0.0268 -2.1968
C -0.2743 -0.0404 4.0699
C 0.4523 -2.4376 -2.7183
H -0.8273 1.8819 3.6814
C -0.7296 0.9042 -2.8637
N -0.1921 1.3924 4.2979
H -1.2750 -0.3710 4.3571
H -1.7914 0.7779 -2.6447